## Calculated geometry (gas phase, Å, at the energy minimum)

### COC(=O)c1cccc(Sc2ncnc3cccnc23)c1, C15H11N3O2S

Rotational constants (GHz): 0.607, 0.142, 0.133

32
COC(=O)c1cccc(Sc2ncnc3cccnc23)c1
O -1.98 -4.74 0.04
C 2.16 2.91 -1.10
C -1.21 -1.26 0.68
C -3.16 -3.72 -2.06
H 2.95 -0.22 -1.45
C 1.80 5.27 -1.05
H -0.65 -4.28 2.09
N 2.83 1.82 -1.57
C -0.61 -3.21 1.97
C -0.54 -0.46 1.60
H -1.70 -0.81 -0.17
C -1.24 -2.64 0.87
C 2.50 4.20 -1.54
N 0.41 3.84 0.32
H -3.97 -4.25 -1.58
C 1.11 2.79 -0.18
C 0.09 -1.03 2.70
N 1.44 0.42 -0.20
H -2.46 -4.44 -2.48
C 0.05 -2.40 2.89
H 3.30 4.32 -2.26
H 2.02 6.28 -1.35
C 0.76 5.04 -0.11
H -3.53 -3.05 -2.83
H 0.54 -2.85 3.74
C -1.93 -3.54 -0.09
H 0.20 5.87 0.28
C 2.44 0.66 -1.10
O -2.49 -2.88 -1.11
S -0.53 1.30 1.40
C 0.79 1.47 0.25
H 0.61 -0.39 3.41

### COC(=O)c1cccc2c(NN)cccc12, C12H12N2O2

Rotational constants (GHz): 1.271, 0.313, 0.254

28
COC(=O)c1cccc2c(NN)cccc12
H -1.56 0.08 -2.87
H 4.38 -1.77 2.08
H 0.29 0.31 3.60
C 1.13 -0.41 -0.12
C -0.44 0.36 1.60
H -5.06 0.87 -0.31
H 0.66 -0.86 -3.46
H 2.35 -1.19 -1.73
H 3.69 -0.73 -0.37
H 4.38 -0.13 1.98
C 0.52 0.13 2.56
N 3.38 -1.07 0.52
H -1.40 0.75 1.88
O -3.36 0.52 -1.45
C -0.81 -0.06 -2.11
O -2.72 1.64 0.37
C 1.80 -0.34 2.22
C 2.12 -0.59 0.90
C 0.45 -0.58 -2.44
H -5.26 0.73 -2.08
H -4.56 2.21 -1.36
C -2.45 0.89 -0.53
C -1.11 0.28 -0.81
C -4.64 1.12 -1.28
N 4.45 -0.99 1.44
H 2.53 -0.51 3.00
C 1.39 -0.76 -1.46
C -0.15 0.10 0.24

### COC(=O)c1cccc2c1ccn2C(C)=O, C12H11NO3

Rotational constants (GHz): 1.383, 0.303, 0.249

27
COC(=O)c1cccc2c1ccn2C(C)=O
C -0.30 0.36 -2.27
C 0.54 -0.88 1.23
O 1.34 -2.61 -0.99
C 0.12 -0.21 0.03
C 1.49 -3.17 -3.53
C -0.91 1.55 -1.86
H 0.31 -0.25 3.32
H -1.26 2.79 4.55
H 0.97 -4.03 -3.11
C -0.97 2.09 2.59
C -1.02 1.89 -0.52
O -1.50 3.06 2.09
N -0.46 1.06 1.80
C 0.87 -1.80 -1.75
H 1.04 -1.83 1.29
H 2.53 -3.20 -3.22
O 0.88 -1.96 -3.09
H -1.30 2.22 -2.61
C 0.17 -0.09 2.27
C -0.50 0.99 0.41
C 0.22 -0.53 -1.34
H 1.41 -3.16 -4.61
H -0.23 0.12 -3.32
H 0.22 1.83 4.36
C -0.83 1.92 4.08
H -1.35 1.02 4.42
H -1.49 2.81 -0.20

### COC(=O)c1cccc2cc(C(=O)O)ccc12, C13H10O4

Rotational constants (GHz): 1.074, 0.253, 0.206

27
COC(=O)c1cccc2cc(C(=O)O)ccc12
O 1.71 1.68 -4.45
H 2.18 1.65 -5.29
C 1.22 0.35 -2.56
C -1.35 0.96 1.74
H 0.80 -2.01 -0.15
H -1.99 3.01 1.47
O 2.53 -0.40 -4.40
C -0.03 -0.01 -0.06
H -1.78 -3.03 3.71
C 0.51 1.38 -2.01
C -1.44 2.18 1.04
C -0.12 1.23 -0.75
H -0.04 -2.93 4.01
C -0.67 -0.12 1.22
H 0.43 2.33 -2.52
H -1.82 0.86 2.70
O -0.50 -2.49 1.53
C 1.33 -0.88 -1.87
C -0.67 -1.39 1.99
C -0.84 2.31 -0.18
C 0.72 -1.06 -0.66
H -1.17 -2.06 5.09
O -0.91 -1.19 3.29
H 1.90 -1.68 -2.33
C 1.89 0.47 -3.88
H -0.90 3.24 -0.74
C -0.98 -2.39 4.07

### COC(=O)c1cccc2cc(C(F)(F)F)ccc12, C13H9F3O2

Rotational constants (GHz): 0.963, 0.208, 0.177

27
COC(=O)c1cccc2cc(C(F)(F)F)ccc12
H 2.70 -4.39 -2.12
C -3.17 2.63 1.54
C 1.05 -0.71 -0.47
C -0.75 2.09 1.27
C -2.39 0.63 0.26
C -2.06 1.78 1.02
C 2.35 -0.35 -0.17
O -0.21 -2.20 -1.87
C -0.03 0.11 0.00
C 1.63 1.59 1.04
F -3.95 1.95 2.40
H -3.43 0.40 0.07
C -1.41 -0.18 -0.23
O 1.90 -2.71 -1.35
H 0.96 -4.51 -1.76
C 2.65 0.80 0.58
F -3.97 3.05 0.55
F -2.73 3.71 2.19
C 0.28 1.26 0.77
C 0.81 -1.92 -1.29
H -0.50 2.96 1.85
H -1.67 -1.05 -0.82
H 3.68 1.05 0.79
C 1.75 -3.88 -2.16
H 3.15 -0.98 -0.53
H 1.49 -3.60 -3.18
H 1.85 2.48 1.62